Distorted molecules: computed positions (Å), displacements from the relaxed shape (Å), forces (eV/Å, ±0.009) and work on the way back, half of force times distance (eV); atoms in the order of the SMILES, hydrogens last

**C=C=CCc1ccco1**

{"atoms": ["C", "C", "C", "C", "C", "C", "C", "C", "O", "H", "H", "H", "H", "H", "H", "H", "H"],
 "positions": [[-2.249, -1.998, 2.141], [-1.227, -1.235, 1.864], [-0.248, -0.311, 1.688], [0.681, -0.697, 0.738], [0.935, 0.128, -0.655], [-0.206, 1.201, -1.022], [0.607, 1.673, -2.158], [1.696, 1.228, -2.238], [1.935, 0.351, -1.32], [-2.203, -2.777, 2.858], [-3.244, -2.202, 1.643], [-0.126, 0.653, 2.136], [1.821, -0.502, 1.05], [0.753, -1.71, 0.232], [-1.096, 1.428, -0.588], [-0.053, 2.649, -2.711], [2.339, 1.141, -3.163]],
 "displacements": [[-0.012, -0.023, 0.021], [0.034, -0.085, 0.018], [0.029, 0.024, 0.119], [-0.12, -0.055, 0.171], [0.152, -0.194, -0.086], [-0.094, -0.046, -0.025], [0.149, -0.172, 0.012], [0.046, -0.007, 0.121], [0.065, 0.048, 0.071], [-0.061, -0.067, -0.049], [-0.077, -0.263, 0.076], [0.104, 0.031, 0.06], [0.041, 0.088, 0.0], [0.073, -0.05, 0.035], [-0.037, -0.04, -0.05], [-0.087, 0.029, 0.072], [-0.088, -0.2, -0.07]],
 "forces": [[-1.376, -1.069, -0.732], [0.173, 2.6, 0.526], [-3.773, -1.958, 0.728], [9.102, -0.795, -6.024], [-12.216, 3.103, 6.267], [9.035, -4.661, -1.859], [-18.796, 10.727, 0.661], [13.016, -3.138, -6.315], [5.925, -3.461, -0.022], [0.757, -0.492, 1.029], [1.328, 1.312, -0.155], [-0.485, 0.184, 0.477], [-2.083, -0.83, 0.389], [-0.863, 0.568, 1.73], [-2.217, 0.439, 0.819], [2.819, -3.141, 0.806], [-0.345, 0.614, 1.676]],
 "work": [[-0.013], [0.103], [0.035], [1.039], [1.499], [0.294], [2.319], [0.072], [-0.109], [0.032], [0.23], [0.008], [0.079], [0.015], [-0.012], [0.139], [0.105]]}

Sum of the work: 5.835 eV. Energy above the relaxed shape: 6.034 eV

**CC(=O)N/C=C\C=N\[N+](=O)[O-]**

{"atoms": ["C", "C", "O", "N", "C", "C", "C", "N", "N", "O", "O", "H", "H", "H", "H", "H", "H", "H"],
 "positions": [[1.168, -2.64, -0.684], [-0.335, -2.191, -0.321], [-1.398, -2.898, -0.432], [-0.407, -0.863, -0.024], [-1.596, -0.235, 0.113], [-1.757, 1.096, 0.428], [-0.552, 2.078, 0.524], [0.493, 1.763, 0.289], [1.505, 2.742, 0.443], [1.228, 3.906, 0.586], [2.723, 2.267, 0.252], [1.762, -2.431, 0.243], [1.088, -3.647, -0.769], [1.338, -2.181, -1.509], [0.371, -0.275, -0.077], [-2.416, -0.752, 0.098], [-2.648, 1.345, 0.648], [-0.673, 2.951, 0.833]],
 "displacements": [[0.084, 0.042, -0.012], [-0.022, 0.005, 0.093], [-0.099, -0.006, 0.014], [-0.02, -0.031, 0.105], [-0.028, -0.017, -0.02], [-0.051, -0.007, 0.006], [0.071, 0.046, 0.033], [-0.104, 0.102, 0.023], [-0.047, 0.005, 0.062], [0.043, 0.049, -0.098], [0.033, -0.126, 0.102], [0.042, 0.04, 0.056], [0.028, 0.102, 0.093], [-0.167, -0.019, 0.024], [-0.078, -0.019, 0.029], [0.008, 0.124, 0.003], [0.049, -0.133, 0.032], [0.154, -0.12, 0.098]],
 "forces": [[-3.82, -0.221, 7.478], [-1.752, -2.616, -1.385], [3.938, 2.154, 0.57], [-1.158, -0.839, -0.306], [3.404, 4.995, 1.29], [8.278, -1.882, -1.852], [-16.495, -3.401, 1.487], [16.063, -6.6, -4.038], [4.857, -0.783, -1.421], [-0.084, -0.122, 0.319], [-4.36, 1.527, 0.953], [-0.07, 0.253, -1.294], [0.088, -2.987, -0.605], [1.945, 3.008, -5.092], [1.599, 0.739, 0.043], [-4.256, -3.412, -0.244], [-6.027, 2.412, 1.357], [-2.15, 7.775, 2.738]],
 "work": [[0.21], [0.052], [0.197], [-0.009], [0.103], [0.21], [0.639], [1.218], [0.16], [0.02], [0.12], [0.033], [0.179], [0.252], [0.069], [0.229], [0.286], [0.498]]}

Sum of the work: 4.467 eV. Energy above the relaxed shape: 4.175 eV

**O=[N+]([O-])CS**

{"atoms": ["O", "N", "O", "C", "S", "H", "H", "H"],
 "positions": [[-0.37, 1.894, 0.709], [-0.61, 0.874, 0.22], [-1.694, 0.279, 0.037], [0.426, 0.008, -0.388], [0.851, -1.469, 0.826], [1.344, 0.529, -0.168], [0.39, -0.301, -1.454], [-0.227, -1.904, 0.493]],
 "displacements": [[-0.003, 0.018, -0.054], [0.017, 0.048, 0.017], [0.048, -0.077, -0.005], [-0.093, -0.016, -0.052], [0.014, -0.052, 0.149], [-0.048, -0.134, 0.135], [0.139, -0.054, -0.103], [0.036, 0.177, 0.187]],
 "forces": [[0.497, 3.412, 1.852], [-1.733, -5.924, -3.663], [-0.574, 1.461, 0.935], [3.715, -0.634, 1.944], [2.813, 3.196, -0.541], [0.406, 0.525, -0.722], [-0.885, 0.351, 1.034], [-4.241, -2.388, -0.838]],
 "work": [[0.02], [0.188], [0.072], [0.218], [0.104], [0.094], [0.124], [0.366]]}

Sum of the work: 1.186 eV. Energy above the relaxed shape: 1.224 eV

**CC(=O)[C@@H](N)C(=O)NCN**

{"atoms": ["C", "C", "O", "C", "N", "C", "O", "N", "C", "N", "H", "H", "H", "H", "H", "H", "H", "H", "H", "H", "H"],
 "positions": [[0.88, -2.085, -1.888], [-0.415, -1.586, -1.37], [-1.365, -2.265, -1.235], [-0.514, -0.098, -1.07], [-1.958, 0.331, -0.974], [0.301, 0.2, 0.19], [1.608, 0.143, 0.139], [-0.377, 0.65, 1.212], [0.323, 1.01, 2.376], [1.086, 2.249, 2.378], [0.845, -3.196, -1.889], [1.142, -1.686, -2.819], [1.686, -1.797, -1.157], [-0.023, 0.45, -1.918], [-2.183, 1.014, -1.682], [-2.516, -0.582, -1.043], [-1.307, 0.84, 1.031], [-0.334, 1.081, 3.25], [1.062, 0.186, 2.797], [0.553, 2.918, 2.122], [1.775, 2.111, 1.651]],
 "displacements": [[-0.017, 0.032, -0.059], [0.018, -0.003, 0.026], [0.054, 0.014, 0.056], [0.032, -0.021, 0.035], [-0.025, 0.027, -0.061], [-0.026, -0.056, 0.071], [0.06, -0.019, 0.06], [-0.019, 0.008, 0.007], [-0.016, -0.007, -0.052], [-0.024, 0.015, 0.013], [-0.007, 0.004, -0.001], [0.006, 0.019, -0.009], [0.01, -0.015, -0.01], [0.054, 0.0, 0.019], [0.045, 0.043, -0.072], [-0.009, -0.054, -0.036], [0.043, 0.07, -0.045], [0.078, -0.023, 0.042], [0.045, -0.022, 0.111], [0.025, -0.099, 0.021], [-0.058, -0.023, -0.013]],
 "forces": [[1.052, -1.681, 2.599], [1.952, 1.728, -0.814], [-2.594, -1.963, 0.495], [-0.848, 1.273, -0.859], [0.739, -2.17, 0.677], [4.783, 0.279, -2.125], [-4.479, -0.15, 0.449], [1.652, -0.729, 0.407], [1.815, -0.769, 4.252], [4.405, -6.278, 1.193], [-0.027, 0.766, -0.353], [0.224, 0.588, -1.381], [-0.709, -0.036, -0.758], [-0.207, -0.464, 0.879], [-0.105, -0.397, -0.095], [0.804, 1.989, -0.158], [-2.273, 0.377, -0.122], [-0.539, 0.02, -0.57], [-1.425, 1.328, -1.688], [-4.565, 5.992, -2.067], [0.345, 0.294, 0.038]],
 "work": [[0.113], [-0.004], [0.07], [0.042], [0.059], [0.145], [0.119], [0.017], [0.122], [0.092], [-0.002], [-0.012], [-0.001], [-0.003], [0.007], [0.054], [0.033], [0.033], [0.14], [0.375], [0.014]]}

Sum of the work: 1.416 eV. Energy above the relaxed shape: 1.393 eV

**OCC[C@@H]1CC[C@@H]1Cc1ccccc1**

{"atoms": ["O", "C", "C", "C", "C", "C", "C", "C", "C", "C", "C", "C", "C", "C", "H", "H", "H", "H", "H", "H", "H", "H", "H", "H", "H", "H", "H", "H", "H", "H", "H", "H"],
 "positions": [[-1.643, -2.567, -0.305], [-1.049, -1.579, -1.175], [0.488, -1.586, -0.937], [1.136, -0.379, -1.632], [2.67, -0.251, -1.61], [2.564, 1.285, -1.477], [1.053, 1.031, -0.939], [1.026, 1.102, 0.536], [-0.31, 0.805, 1.178], [-1.402, 1.592, 0.803], [-2.698, 1.308, 1.352], [-2.841, 0.249, 2.276], [-1.742, -0.504, 2.611], [-0.484, -0.218, 2.075], [-1.701, -2.226, 0.562], [-1.405, -0.592, -0.971], [-1.263, -1.797, -2.171], [0.723, -1.557, 0.125], [0.936, -2.476, -1.368], [0.793, -0.295, -2.678], [3.112, -0.707, -0.699], [3.222, -0.649, -2.482], [3.205, 1.792, -0.833], [2.535, 1.785, -2.47], [0.318, 1.707, -1.348], [1.745, 0.4, 1.013], [1.39, 2.095, 0.851], [-1.331, 2.409, 0.118], [-3.571, 1.896, 1.082], [-3.816, 0.057, 2.714], [-1.851, -1.312, 3.308], [0.363, -0.799, 2.361]],
 "displacements": [[0.032, -0.015, 0.039], [-0.026, -0.004, -0.034], [0.002, -0.015, 0.017], [-0.005, -0.003, -0.021], [-0.01, 0.009, -0.003], [0.045, 0.014, 0.008], [-0.024, -0.014, 0.027], [0.0, 0.009, -0.024], [0.014, -0.005, 0.011], [0.036, 0.012, -0.022], [-0.009, 0.0, -0.013], [0.009, -0.014, 0.007], [0.004, -0.009, -0.028], [0.011, 0.002, -0.016], [-0.01, -0.012, 0.007], [0.024, -0.01, -0.039], [0.002, 0.02, 0.005], [0.008, 0.025, 0.011], [0.035, 0.017, 0.0], [0.004, -0.007, -0.035], [0.008, -0.014, 0.002], [0.004, 0.0, -0.014], [0.006, -0.01, -0.014], [0.008, 0.032, -0.009], [0.001, -0.003, 0.03], [-0.015, 0.001, 0.037], [0.043, 0.0, -0.012], [-0.003, 0.012, -0.004], [-0.031, -0.015, 0.002], [0.007, 0.009, 0.027], [0.004, -0.012, -0.047], [0.003, 0.017, -0.023]],
 "forces": [[-0.184, -0.318, -2.259], [1.865, -0.677, 2.889], [-0.345, 0.911, -1.218], [0.004, 0.069, 0.594], [0.809, -0.443, -0.114], [-2.676, -1.023, -1.478], [1.578, 0.185, -1.752], [0.578, -0.554, 2.075], [0.01, 1.241, -1.078], [-2.235, -0.836, 1.233], [1.331, -0.252, 0.018], [-0.461, 1.026, -0.816], [0.486, -0.114, 0.146], [-0.659, -0.255, 0.348], [0.008, 0.806, 1.266], [-0.511, 0.643, 0.293], [-0.489, -0.74, -1.565], [-0.13, -0.1, 0.031], [-0.08, -0.344, 0.092], [-0.004, 0.019, 0.411], [-0.32, 0.252, -0.465], [-0.268, 0.191, 0.431], [1.155, 0.809, 1.141], [0.076, -0.331, 0.643], [-0.283, 0.208, -0.215], [-0.138, 0.275, -0.506], [-0.309, -0.181, -0.132], [0.292, 0.271, -0.321], [0.255, -0.006, -0.033], [0.182, -0.079, -0.088], [0.035, -0.253, 0.239], [0.431, -0.403, 0.193]],
 "work": [[0.045], [0.072], [0.018], [0.006], [0.006], [0.073], [0.044], [0.027], [0.009], [0.059], [0.006], [0.012], [0.001], [0.007], [0.0], [0.015], [0.012], [0.002], [0.004], [0.007], [0.004], [0.004], [0.009], [0.008], [0.004], [0.008], [0.006], [-0.002], [0.004], [0.001], [0.004], [0.005]]}

Sum of the work: 0.478 eV. Energy above the relaxed shape: 0.480 eV